## Conformers of CS(=O)(=O)c1cccc(S(=O)(=O)NCS)c1 (computed, gas phase, atoms numbered as in the SMILES, hydrogens last, ±0.004 eV)

| conformer | shape | energy above the lowest (eV) |
| --- | --- | --- |
| 1 | C1-S2-C5-C6 95°; C8-C9-S10-O11 -154°; C9-S10-N13-C14 65°; S10-N13-C14-S15 173°; N13-C14-S15-H26 -65° | 0.000 |
| 2 | C1-S2-C5-C6 95°; C8-C9-S10-O11 -151°; C9-S10-N13-C14 -63°; S10-N13-C14-S15 -174°; N13-C14-S15-H26 65° | 0.009 |
| 3 | C1-S2-C5-C6 95°; C8-C9-S10-O11 -29°; C9-S10-N13-C14 87°; S10-N13-C14-S15 178°; N13-C14-S15-H26 66° | 0.042 |
| 4 | C1-S2-C5-C6 93°; C8-C9-S10-O11 3°; C9-S10-N13-C14 -85°; S10-N13-C14-S15 180°; N13-C14-S15-H26 -63° | 0.043 |
| 5 | C1-S2-C5-C6 96°; C8-C9-S10-O11 41°; C9-S10-N13-C14 -86°; S10-N13-C14-S15 -179°; N13-C14-S15-H26 -64° | 0.088 |